Reaction thermochemistry (computed, gas phase, 298.15 K, ±2 kJ/mol):

{"reaction": "CC(C)CCC(=O)OO + ClCl ⇌ CC(C)C(Cl)CC(=O)OO + Cl", "type": "chlorination of a saturated carbon", "heat_of_reaction_kj_per_mol": -125.0}
{"reaction": "CC(C)CCC(=O)OO + [H][H] ⇌ CC(C)CCC(=O)O + O", "type": "reduction of the hydroperoxide with hydrogen", "heat_of_reaction_kj_per_mol": -325.1}
{"reaction": "CC(=O)CN=CC(C)C + ClCl ⇌ CC(=O)CN=CC(C)CCl + Cl", "type": "chlorination of a saturated carbon", "heat_of_reaction_kj_per_mol": -118.8}
{"reaction": "CC(=O)CN=CC(C)C + [H][H] ⇌ CC(=O)CNCC(C)C", "type": "hydrogenation of the C=N bond", "heat_of_reaction_kj_per_mol": -86.7}
{"reaction": "CCCC(=O)C=CCO + Cl ⇌ CCCC(=O)C(Cl)CCO", "type": "addition of hydrogen chloride to the C=C bond", "heat_of_reaction_kj_per_mol": -55.2}
{"reaction": "CCCC(=O)C=CCO + ClCl ⇌ CCC(Cl)C(=O)C=CCO + Cl", "type": "chlorination of a saturated carbon", "heat_of_reaction_kj_per_mol": -120.1}
{"reaction": "C=CCNCC + O ⇌ CCNCCCO", "type": "addition of water to the C=C bond", "heat_of_reaction_kj_per_mol": -49.1}
{"reaction": "C=CCNCC + Cl ⇌ CCNCCCCl", "type": "addition of hydrogen chloride to the C=C bond", "heat_of_reaction_kj_per_mol": -65.0}
{"reaction": "C=C(C1CO1)S(C)=O + O ⇌ CS(=O)C(CO)C1CO1", "type": "addition of water to the C=C bond", "heat_of_reaction_kj_per_mol": -36.7}
{"reaction": "C=C(C1CO1)S(C)=O + O ⇌ C=C(C(O)CO)S(C)=O", "type": "opening of the epoxide with water", "heat_of_reaction_kj_per_mol": -92.4}
{"reaction": "COC1CCC(SC)C1 + ClCl ⇌ COC1CC(SC)CC1Cl + Cl", "type": "chlorination of a saturated carbon", "heat_of_reaction_kj_per_mol": -128.9}
{"reaction": "COC1CCC(SC)C1 + OO ⇌ COC1CCC(S(C)=O)C1 + O", "type": "oxidation of the sulfur atom with hydrogen peroxide", "heat_of_reaction_kj_per_mol": -227.8}
{"reaction": "CC(=O)C1C=CCOO1 + Cl ⇌ CC(=O)C1OOCCC1Cl", "type": "addition of hydrogen chloride to the C=C bond", "heat_of_reaction_kj_per_mol": -62.7}
{"reaction": "CC(=O)C1C=CCOO1 + [H][H] ⇌ CC(=O)C1CCCOO1", "type": "hydrogenation of the C=C bond", "heat_of_reaction_kj_per_mol": -122.7}
{"reaction": "CC(C)(F)CC=O + ClCl ⇌ CC(F)(CCl)CC=O + Cl", "type": "chlorination of a saturated carbon", "heat_of_reaction_kj_per_mol": -113.3}
{"reaction": "CC(C)(F)CC=O + O ⇌ CC(C)(F)CC(O)O", "type": "hydration of the carbonyl group", "heat_of_reaction_kj_per_mol": -28.4}
{"reaction": "CCC(C)[Si](C)(C)C + C ⇌ CC + CCC[Si](C)(C)C", "type": "exchange of groups with methane", "heat_of_reaction_kj_per_mol": 5.2}
{"reaction": "CCC(C)[Si](C)(C)C + ClCl ⇌ CCC(C)(Cl)[Si](C)(C)C + Cl", "type": "chlorination of a saturated carbon", "heat_of_reaction_kj_per_mol": -139.9}
{"reaction": "CC(C)(C)c1cnsn1 + O[N+](=O)[O-] ⇌ CC(C)(C)c1nsnc1[N+](=O)[O-] + O", "type": "nitration of the aromatic ring with nitric acid", "heat_of_reaction_kj_per_mol": -88.4}
{"reaction": "CC(C)(C)c1cnsn1 + ClCl ⇌ CC(C)(CCl)c1cnsn1 + Cl", "type": "chlorination of a saturated carbon", "heat_of_reaction_kj_per_mol": -120.3}